# Computed vibrations (gas phase, harmonic)

## O/N=C/[C@]12CSCS[C@@H]1N[C@H](/N=C\OCCc1nnc[nH]1)C2, C12H18N6O2S2

Harmonic vibrations (cm^-1): 18, 31, 43, 58, 82, 88, 101, 118, 137, 149, 165, 169, 198, 211, 241, 256, 278, 294, 313, 324, 335, 369, 376, 406, 414, 427, 492, 517, 554, 586, 640, 644, 657, 679, 681, 718, 734, 739, 769, 788, 819, 854, 859, 884, 897, 902, 934, 949, 958, 968, 971, 981, 989, 1016, 1025, 1041, 1065, 1077, 1092, 1103, 1107, 1134, 1153, 1157, 1165, 1183, 1197, 1205, 1221, 1243, 1250, 1259, 1274, 1275, 1280, 1293, 1318, 1344, 1355, 1363, 1382, 1399, 1415, 1428, 1434, 1443, 1448, 1463, 1471, 1474, 1486, 1520, 1536, 1589, 1688, 1713, 2997, 3026, 3038, 3040, 3051, 3052, 3064, 3096, 3102, 3123, 3134, 3140, 3140, 3146, 3269, 3330, 3424, 3837
Zero-point energy: 8.670 eV
Entropy at 298.15 K (vibrations below 60 cm^-1 counted as 60): 622.4 J/(mol K)
Rotational constants (GHz): 0.371, 0.158, 0.130

## CCO/C(=C/c1cccc(OCC)c1)O/N=C/[C@H]1NOC[C@@H]1N, C16H23N3O4

Harmonic vibrations (cm^-1): 26, 29, 39, 41, 53, 56, 69, 79, 96, 105, 113, 124, 158, 174, 209, 227, 237, 246, 250, 265, 273, 284, 332, 343, 347, 354, 382, 428, 438, 448, 473, 489, 575, 589, 601, 617, 646, 692, 708, 713, 732, 775, 786, 809, 824, 841, 850, 884, 887, 899, 904, 912, 917, 935, 960, 979, 982, 991, 1003, 1010, 1013, 1061, 1074, 1086, 1087, 1115, 1125, 1141, 1150, 1157, 1171, 1186, 1190, 1191, 1202, 1235, 1239, 1265, 1285, 1295, 1311, 1312, 1322, 1336, 1342, 1349, 1357, 1369, 1401, 1403, 1404, 1425, 1431, 1433, 1481, 1493, 1494, 1506, 1507, 1510, 1516, 1519, 1521, 1531, 1622, 1656, 1664, 1683, 1721, 3016, 3023, 3035, 3048, 3052, 3054, 3062, 3063, 3102, 3112, 3127, 3131, 3134, 3140, 3147, 3180, 3194, 3195, 3197, 3223, 3384, 3489, 3569
Zero-point energy: 10.463 eV
Entropy at 298.15 K (vibrations below 60 cm^-1 counted as 60): 678.3 J/(mol K)
Rotational constants (GHz): 0.369, 0.181, 0.157

## CCO/C(=C/c1cccc(OCC)c1)O/N=C\[C@H]1NOC[C@H]1N, C16H23N3O4

Harmonic vibrations (cm^-1): 21, 27, 47, 52, 60, 64, 68, 84, 91, 113, 122, 126, 175, 195, 212, 226, 235, 240, 265, 282, 304, 307, 328, 334, 366, 401, 406, 441, 462, 474, 482, 543, 561, 611, 624, 654, 684, 694, 709, 720, 757, 760, 784, 811, 824, 834, 843, 871, 880, 884, 889, 896, 900, 906, 917, 951, 971, 981, 981, 988, 1014, 1035, 1079, 1090, 1091, 1109, 1111, 1121, 1126, 1152, 1168, 1176, 1188, 1195, 1207, 1218, 1230, 1252, 1276, 1303, 1307, 1314, 1325, 1330, 1335, 1350, 1355, 1366, 1371, 1400, 1404, 1405, 1425, 1427, 1478, 1483, 1494, 1497, 1505, 1509, 1517, 1521, 1526, 1532, 1623, 1658, 1660, 1691, 1726, 3037, 3043, 3043, 3043, 3067, 3072, 3079, 3103, 3112, 3116, 3124, 3126, 3137, 3140, 3174, 3180, 3194, 3197, 3219, 3228, 3384, 3498, 3584
Zero-point energy: 10.478 eV
Entropy at 298.15 K (vibrations below 60 cm^-1 counted as 60): 670.0 J/(mol K)
Rotational constants (GHz): 0.307, 0.228, 0.150

## COc1ccc(C(C)=O)s1, C7H8O2S

Harmonic vibrations (cm^-1): 74, 77, 108, 131, 136, 222, 249, 302, 312, 431, 451, 499, 583, 593, 608, 652, 746, 762, 781, 883, 937, 1040, 1046, 1054, 1095, 1183, 1214, 1252, 1264, 1322, 1377, 1397, 1464, 1478, 1487, 1503, 1515, 1524, 1589, 1721, 3032, 3049, 3105, 3122, 3166, 3172, 3214, 3241
Zero-point energy: 3.730 eV
Entropy at 298.15 K (vibrations below 60 cm^-1 counted as 60): 419.2 J/(mol K)
Rotational constants (GHz): 3.330, 0.658, 0.554

## C[C@H]1C[C@H]1/C=C\N(C)C, C8H15N

Harmonic vibrations (cm^-1): 36, 74, 132, 172, 190, 205, 222, 274, 289, 347, 369, 414, 458, 582, 725, 734, 777, 807, 850, 903, 939, 947, 958, 1044, 1066, 1077, 1087, 1107, 1126, 1132, 1150, 1178, 1204, 1229, 1243, 1286, 1366, 1372, 1403, 1433, 1445, 1452, 1483, 1496, 1498, 1502, 1503, 1512, 1512, 1523, 1699, 2964, 2969, 3033, 3086, 3088, 3100, 3115, 3124, 3129, 3134, 3136, 3157, 3161, 3174, 3226
Zero-point energy: 5.897 eV
Entropy at 298.15 K (vibrations below 60 cm^-1 counted as 60): 417.5 J/(mol K)
Rotational constants (GHz): 3.240, 0.913, 0.839

## C[C@H]1C[C@@H]1/C=C/N(C)C, C8H15N

Harmonic vibrations (cm^-1): 51, 82, 114, 162, 218, 239, 244, 262, 300, 320, 384, 390, 450, 495, 572, 787, 817, 851, 884, 893, 909, 958, 994, 1044, 1071, 1082, 1104, 1111, 1127, 1134, 1177, 1187, 1203, 1228, 1258, 1303, 1332, 1372, 1382, 1418, 1445, 1448, 1473, 1492, 1498, 1498, 1502, 1513, 1516, 1528, 1714, 2960, 2971, 3029, 3082, 3083, 3101, 3103, 3127, 3131, 3133, 3145, 3150, 3153, 3167, 3225
Zero-point energy: 5.895 eV
Entropy at 298.15 K (vibrations below 60 cm^-1 counted as 60): 419.1 J/(mol K)
Rotational constants (GHz): 4.147, 0.628, 0.598